Geometry and vibrations of CC(C)(C)C[C@@H](O)CC(N)=O, C8H17NO2 (calculated, isolated molecules, Å, at the energy minimum)

28
CC(C)(C)C[C@@H](O)CC(N)=O C8H17NO2
H 0.3704 -3.0354 0.2578
C 1.1830 -2.3577 -0.0105
H 0.3731 1.2683 -0.5936
H 2.1549 -2.0803 2.4848
H 1.2738 -0.6264 2.9672
H -2.5364 0.3997 -0.5969
C -0.2102 -0.3563 0.6787
H 0.3952 -2.1185 2.6147
H -1.8980 1.7216 0.3829
H 3.2463 -0.6865 0.7146
C -0.3953 0.4861 -0.5708
H 2.2746 0.7437 1.0648
H 1.0934 -2.1222 -1.0670
H -0.3358 0.3178 1.5325
H -3.0561 3.6946 -2.3311
H 2.3014 0.0642 -0.5706
H -3.3560 3.2034 -0.6975
H -1.0231 -1.0878 0.7291
O -0.2759 -0.3308 -1.7187
H 2.1255 -2.8820 0.1586
C -1.7612 1.1689 -0.5485
C -1.9539 2.0945 -1.7299
C 2.3039 -0.1848 0.4903
O -1.3546 1.9529 -2.7857
C 1.1306 -1.0938 0.8476
H -0.4671 0.2531 -2.4660
C 1.2453 -1.5022 2.3164
N -2.8479 3.0960 -1.5531

Harmonic vibrations (cm^-1): 30, 54, 68, 114, 152, 204, 235, 246, 250, 280, 300, 308, 344, 360, 393, 411, 451, 470, 521, 559, 626, 656, 701, 760, 869, 876, 902, 948, 951, 956, 966, 1018, 1048, 1070, 1087, 1095, 1149, 1177, 1240, 1250, 1274, 1293, 1305, 1352, 1363, 1398, 1399, 1404, 1421, 1429, 1455, 1470, 1475, 1486, 1494, 1497, 1511, 1516, 1528, 1630, 1746, 2995, 3006, 3018, 3022, 3028, 3038, 3054, 3089, 3090, 3092, 3095, 3100, 3111, 3149, 3610, 3703, 3752
Zero-point energy: 655 kJ/mol
Entropy at 298.15 K (vibrations below 60 cm^-1 counted as 60): 470.8 J/(mol K)
Rotational constants (GHz): 2.491, 0.490, 0.461